## Bonds broken and formed, calculated (gas phase, 298.15 K, bond dissociation enthalpies in kcal/mol, from a machine-learned potential, ±0.5 kcal/mol)

CC(=O)CC=CC(O)[N+](=O)[O-] + C → CC=CCC(C)=O + O=[N+]([O-])CO; broken C-C in CC(=O)CC=CC(O)[N+](=O)[O-] 90.3, C-H in C 104.7; formed C-C in CC=CCC(C)=O 101.5, C-H in O=[N+]([O-])CO 87.0; ΔH 195.0 - 188.5 = 6.5 kcal/mol

Fc1ccc(C2C=CC3=CC=CC32)cc1 + ClCl → Cl + Fc1ccc(C2C=CC3=CC=CC32Cl)cc1; broken H-C in Fc1ccc(C2C=CC3=CC=CC32)cc1 73.7, Cl-Cl in ClCl 57.8; formed H-Cl in Cl 103.0, C-Cl in Fc1ccc(C2C=CC3=CC=CC32Cl)cc1 56.6; ΔH 131.5 - 159.6 = -28.1 kcal/mol

C#CCOC(=O)NC[N+](=O)[O-] + O → C#CCOC(=O)O + NC[N+](=O)[O-]; broken C-N in C#CCOC(=O)NC[N+](=O)[O-] 101.6, O-H in O 118.6; formed C-O in C#CCOC(=O)O 111.8, N-H in NC[N+](=O)[O-] 101.5; ΔH 220.2 - 213.3 = 6.9 kcal/mol

O=C(O)CBS + CCl → COC(=O)CBS + Cl; broken O-H in O=C(O)CBS 109.6, C-Cl in CCl 83.6; formed O-C in COC(=O)CBS 87.8, H-Cl in Cl 103.0; ΔH 193.2 - 190.8 = 2.4 kcal/mol